## Computed isomers (gas phase, 298.15 K, from a machine-learned potential, ±0.3 kcal/mol)

### C6H9FO3

{"isomer": "CC(=O)O[C@H](O)/C=C/CF", "delta_h_relative_to_the_lowest_isomer_listed_kcal_per_mol": 0.0}
{"isomer": "CC(=O)O[C@H](O)/C=C\\CF", "delta_h_relative_to_the_lowest_isomer_listed_kcal_per_mol": 2.3}

### C15H27ClN2OS

{"isomer": "C[C@H]1CN[C@H]2NC[C@H](S)C[C@@H]2[C@@H]1O[C@H](Cl)C1CCCC1", "delta_h_relative_to_the_lowest_isomer_listed_kcal_per_mol": 0.0}
{"isomer": "C[C@H]1CN[C@H]2NC[C@@H](S)C[C@@H]2[C@H]1O[C@H](Cl)C1CCCC1", "delta_h_relative_to_the_lowest_isomer_listed_kcal_per_mol": 1.2}
{"isomer": "C[C@H]1CN[C@H]2NC[C@H](S)C[C@H]2[C@@H]1O[C@H](Cl)C1CCCC1", "delta_h_relative_to_the_lowest_isomer_listed_kcal_per_mol": 1.3}
{"isomer": "C[C@H]1CN[C@H]2NC[C@H](S)C[C@H]2[C@H]1O[C@@H](Cl)C1CCCC1", "delta_h_relative_to_the_lowest_isomer_listed_kcal_per_mol": 4.0}

### C15H28FN2OPS

{"isomer": "CO[C@H]1N[C@]2(F)C[C@@](CSC)(P(C)C)[C@H](C)[C@@]23CCN[C@@H]13", "delta_h_relative_to_the_lowest_isomer_listed_kcal_per_mol": 0.0}
{"isomer": "CO[C@H]1N[C@]2(F)C[C@](CSC)(P(C)C)[C@H](C)[C@@]23CCN[C@@H]13", "delta_h_relative_to_the_lowest_isomer_listed_kcal_per_mol": 0.2}
{"isomer": "CO[C@H]1N[C@]2(F)C[C@@](CSC)(P(C)C)[C@@H](C)[C@@]23CCN[C@H]13", "delta_h_relative_to_the_lowest_isomer_listed_kcal_per_mol": 14.4}
{"isomer": "CO[C@H]1N[C@]2(F)C[C@](CSC)(P(C)C)[C@H](C)[C@]23CCN[C@@H]13", "delta_h_relative_to_the_lowest_isomer_listed_kcal_per_mol": 63.7}

### C10H16F3N

{"isomer": "N[C@]1(F)[C@H](C(F)F)C[C@@H]2CCCC[C@H]21", "delta_h_relative_to_the_lowest_isomer_listed_kcal_per_mol": 0.0}
{"isomer": "N[C@]1(F)[C@H](C(F)F)C[C@H]2CCCC[C@@H]21", "delta_h_relative_to_the_lowest_isomer_listed_kcal_per_mol": 1.0}
{"isomer": "N[C@]1(F)[C@H](C(F)F)C[C@H]2CCCC[C@H]21", "delta_h_relative_to_the_lowest_isomer_listed_kcal_per_mol": 3.4}
{"isomer": "N[C@]1(F)[C@H](C(F)F)C[C@@H]2CCCC[C@@H]21", "delta_h_relative_to_the_lowest_isomer_listed_kcal_per_mol": 5.8}

### C14H27N3

{"isomer": "CN(C)[C@H]1C[C@H]2CCN(C)[C@@]3(C)[C@@H]([C@H]2C1)[N@]3C", "delta_h_relative_to_the_lowest_isomer_listed_kcal_per_mol": 0.0}
{"isomer": "CN(C)[C@H]1C[C@H]2CCN(C)[C@]3(C)[C@H]([C@@H]2C1)[N@]3C", "delta_h_relative_to_the_lowest_isomer_listed_kcal_per_mol": 0.4}
{"isomer": "CN(C)[C@H]1C[C@H]2CCN(C)[C@]3(C)[C@H]([C@H]2C1)[N@]3C", "delta_h_relative_to_the_lowest_isomer_listed_kcal_per_mol": 9.0}
{"isomer": "CN(C)[C@H]1C[C@H]2CCN(C)[C@]3(C)[C@@H]([C@H]2C1)[N@@]3C", "delta_h_relative_to_the_lowest_isomer_listed_kcal_per_mol": 17.8}

### C14H18O3

{"isomer": "C=CO[C@H](/C=C/COC)c1ccc(OC)cc1", "delta_h_relative_to_the_lowest_isomer_listed_kcal_per_mol": 0.0}
{"isomer": "C=CO[C@H](/C=C\\COC)c1ccc(OC)cc1", "delta_h_relative_to_the_lowest_isomer_listed_kcal_per_mol": 1.7}